**Acidities (calculated, isolated molecules, 298.15 K, ±0.5 kcal/mol)**

**CC(C)(C)CC(=O)C(O)C1CO1**

ion formed: atom | deprotonation enthalpy (kcal/mol)
CC(C)(C)[CH-]C(=O)C(O)C1CO1: C | 349.9
CC(C)(C)CC(=O)[C-](O)C1CO1: C | 351.8
CC(C)(C)CC(=O)C([O-])C1CO1: O | 359.9

**CSc1oc(Br)cc1C(N)=O**

CSc1oc(Br)cc1C([NH-])=O: N | 349.9

**C=C(C=CCC#N)c1ccc(N)cc1**

C=C(C=C[CH-]C#N)c1ccc(N)cc1: C | 347.0
C=C(C=CCC#N)c1ccc([NH-])cc1: N | 356.6

**CS(=O)(=O)CC(=N)O**

CS(=O)(=O)CC(=N)[O-]: O | 333.6
CS(=O)(=O)[CH-]C(=N)O: C | 342.7
[CH2-]S(=O)(=O)CC(=N)O: C | 354.9

**Oc1cnc(F)cn1**

[O-]c1cnc(F)cn1: O | 337.4

**FC(F)C1CNCOC1**

FC(F)C1C[N-]COC1: N | 373.8

**COCSCC(=O)OC**

COCS[CH-]C(=O)OC: C | 357.1

**CC(C)(C)CS(=O)(=O)NCS(C)(=O)=O**

CC(C)(C)CS(=O)(=O)[N-]CS(C)(=O)=O: N | 330.0
[CH2-]S(=O)(=O)CNS(=O)(=O)CC(C)(C)C: C | 349.6
CC(C)(C)CS(=O)(=O)N[CH-]S(C)(=O)=O: C | 351.4
CC(C)(C)[CH-]S(=O)(=O)NCS(C)(=O)=O: C | 354.1

**Nc1ccc([N+](=O)[O-])nn1**

[NH-]c1ccc([N+](=O)[O-])nn1: N | 335.8